Calculated positions (Å) and forces (eV/Å, ±0.009), distorted molecules. Atoms in the order of the SMILES, hydrogens last

**C#CCCC(C)=O**

Energy above the relaxed shape: 5.688 eV

15
positions, forces
C 3.273 -1.238 0.029 38.239 4.350 -6.539
C 2.301 -1.353 0.279 -37.969 -1.696 6.089
C 0.769 -1.122 0.171 -0.975 -3.823 -0.507
C 0.009 0.258 -0.094 5.139 -4.246 6.639
C -1.368 0.104 0.033 -5.086 2.335 -0.957
C -2.131 1.503 -0.142 -0.822 -0.554 4.412
O -1.992 -0.929 0.025 0.372 -0.308 0.485
H 4.387 -1.018 0.163 -2.382 -0.729 -0.959
H 0.382 -1.628 1.094 -0.171 0.975 -0.578
H 0.286 -1.857 -0.627 1.526 1.259 1.354
H 0.529 0.826 0.704 -1.288 0.402 0.460
H 0.454 0.741 -0.796 1.698 2.755 -5.559
H -3.260 1.440 -0.027 1.444 -0.339 -1.359
H -1.976 2.238 0.760 0.554 -1.400 -1.452
H -1.620 1.913 -0.960 -0.279 1.017 -1.527

Bond to hydrogen, length, relaxed length, force on H away from its neighbour:
C1–H8 1.143 1.061 -2.573
C3–H9 1.121 1.089 -0.857
C3–H10 1.188 1.090 -2.310
C4–H11 1.109 1.093 -0.067
C4–H12 0.961 1.093 6.230
C6–H13 1.137 1.085 -1.553
C6–H14 1.174 1.090 -1.919
C6–H15 1.048 1.090 1.454

**Cc1ccc(C/N=C\OC(F)(F)F)cc1**

Energy above the relaxed shape: 0.252 eV

25
positions, forces
C 2.409 -0.309 -3.230 -0.179 -1.114 -0.862
C 1.789 -0.359 -1.873 0.038 0.460 0.806
C 2.442 0.298 -0.786 -2.053 -1.775 -0.452
C 1.917 0.224 0.486 -1.227 -0.348 0.290
C 0.671 -0.439 0.725 1.048 0.374 -1.404
C 0.091 -0.427 2.091 0.241 -0.496 0.882
N -0.452 0.894 2.415 -0.585 0.128 -0.390
C -1.643 1.149 2.068 1.805 -0.713 0.806
O -2.468 0.226 1.500 -0.924 -0.245 -0.492
C -3.725 0.682 1.186 0.306 -1.832 -0.146
F -4.382 -0.348 0.631 0.420 0.629 0.194
F -3.675 1.673 0.342 -0.096 0.694 -0.575
F -4.394 1.058 2.249 -0.250 0.328 0.531
C 0.017 -1.045 -0.364 0.586 0.519 0.913
C 0.580 -1.022 -1.636 0.275 0.278 -0.054
H 3.294 -0.978 -3.282 -0.409 0.417 0.043
H 2.724 0.688 -3.518 0.012 0.132 0.035
H 1.688 -0.690 -3.994 0.568 0.375 0.514
H 3.357 0.750 -0.953 1.612 0.967 -0.325
H 2.416 0.715 1.314 -0.022 -0.086 -0.029
H 0.905 -0.645 2.823 -0.727 0.189 -0.430
H -0.670 -1.213 2.159 0.113 0.126 0.143
H -2.054 2.091 2.290 -0.625 1.049 0.070
H -0.936 -1.518 -0.196 -0.154 -0.153 -0.002
H 0.036 -1.511 -2.438 0.230 0.094 -0.066

Bond to hydrogen, length, relaxed length, force on H away from its neighbour:
C1–H16 1.111 1.090 -0.579
C1–H17 1.085 1.089 0.116
C1–H18 1.117 1.087 -0.846
C3–H19 1.034 1.082 1.901
C4–H20 1.084 1.082 -0.071
C6–H21 1.116 1.088 -0.849
C6–H22 1.096 1.090 -0.160
C8–H23 1.051 1.082 1.199
C14–H24 1.077 1.082 0.203
C15–H25 1.085 1.082 -0.109

**N#C[C@@H](c1ccccc1)[C@H]1CO1**

Energy above the relaxed shape: 1.421 eV

21
positions, forces
N -3.469 0.027 -0.692 6.429 0.978 3.209
C -2.378 0.182 -0.124 -7.859 -1.444 -3.584
C -1.155 0.345 0.577 3.457 0.213 -3.415
C 0.004 -0.556 -0.100 0.806 0.348 1.596
C -0.170 -1.246 -1.299 1.531 -0.005 1.083
C 0.872 -2.017 -1.806 1.993 1.124 2.232
C 2.145 -2.058 -1.106 -1.826 -1.424 -2.169
C 2.295 -1.469 0.097 -1.004 1.865 0.818
C 1.277 -0.647 0.566 -2.321 1.087 1.994
C -0.730 1.797 0.383 0.118 0.124 5.149
C -1.195 2.754 1.432 3.147 -0.058 -2.667
O 0.245 2.274 1.464 -2.908 -0.314 -1.162
H -1.231 0.151 1.587 -0.237 -0.558 2.107
H -1.084 -1.159 -1.776 -1.595 -0.127 -1.046
H 0.767 -2.545 -2.695 -0.185 -0.758 -1.378
H 2.951 -2.665 -1.487 -0.037 -0.092 -0.275
H 3.172 -1.492 0.681 1.009 -0.321 0.293
H 1.344 -0.111 1.598 0.123 -0.975 -2.050
H -0.426 2.091 -0.548 0.411 0.781 -2.218
H -1.803 2.450 2.210 -0.974 -0.791 1.408
H -1.257 3.783 1.139 -0.078 0.345 0.073

Bond to hydrogen, length, relaxed length, force on H away from its neighbour:
C3–H13 1.031 1.092 2.186
C5–H14 1.035 1.082 1.881
C6–H15 1.039 1.081 1.583
C7–H16 1.079 1.081 0.121
C8–H17 1.054 1.080 1.009
C9–H18 1.165 1.082 -2.258
C10–H19 1.023 1.084 2.366
C11–H20 1.033 1.082 1.866
C11–H21 1.072 1.081 0.316

**c1ccc([C@@H]2N[C@H]2[C@H]2CO2)cc1**

Energy above the relaxed shape: 0.483 eV

23
positions, forces
C 3.146 1.916 -0.759 1.498 -1.193 0.368
C 1.994 2.558 -1.098 -2.561 -0.477 0.659
C 0.733 2.013 -0.692 3.014 -0.513 0.227
C 0.717 0.838 0.044 -0.766 -0.865 -0.003
C -0.588 0.204 0.404 -0.249 0.407 0.181
N -0.610 -0.910 1.394 0.543 0.574 -0.210
C -0.925 -1.170 -0.019 -2.273 -0.247 1.075
C -2.419 -1.498 -0.313 2.681 -0.440 -1.009
C -3.155 -2.406 0.578 -1.194 0.231 -1.646
O -3.325 -0.958 0.574 -0.784 0.006 0.405
C 1.880 0.143 0.337 2.426 1.273 -0.625
C 3.147 0.685 -0.073 -3.405 0.543 0.172
H 4.110 2.318 -1.023 0.070 0.248 -0.158
H 1.958 3.489 -1.612 0.342 0.475 -0.363
H -0.158 2.485 -0.925 -1.523 0.931 -0.452
H -1.434 0.899 0.447 0.236 -0.315 0.007
H -1.436 -0.809 1.989 0.022 -0.115 -0.566
H -0.198 -1.782 -0.509 0.303 -0.173 -0.361
H -2.597 -1.474 -1.410 -0.507 0.051 0.848
H -2.705 -2.814 1.449 0.377 -0.161 0.560
H -4.015 -2.963 0.132 0.798 0.564 0.615
H 1.876 -0.748 0.928 -0.277 -0.388 0.153
H 4.011 0.172 0.220 1.228 -0.415 0.123

Bond to hydrogen, length, relaxed length, force on H away from its neighbour:
C1–H13 1.077 1.082 0.194
C2–H14 1.064 1.082 0.579
C3–H15 1.035 1.083 1.838
C5–H16 1.096 1.084 -0.382
N6–H17 1.023 1.018 -0.358
C7–H18 1.069 1.084 0.470
C8–H19 1.112 1.084 -0.755
C9–H20 1.062 1.083 0.681
C9–H21 1.117 1.082 -1.141
C11–H22 1.069 1.082 0.409
C12–H23 1.047 1.080 1.252

**O=C(CO)[C@@H](O)c1ccc(Cl)cc1**

Energy above the relaxed shape: 2.901 eV

22
positions, forces
O 2.245 1.998 0.716 -4.814 -2.315 1.052
C 1.041 1.469 0.815 4.682 2.496 -2.873
C 0.480 0.923 2.148 8.116 -2.616 -3.104
O 1.477 1.195 3.083 -0.524 0.042 1.694
C 0.270 1.540 -0.550 -4.948 -2.393 4.497
O 0.867 2.053 -1.593 2.167 1.085 -1.090
C -0.351 0.113 -0.806 -1.726 2.726 2.440
C -1.590 -0.242 -0.301 -0.198 -4.038 -1.161
C -2.085 -1.632 -0.422 2.624 2.840 -0.657
C -1.294 -2.557 -1.099 1.905 4.187 0.617
Cl -1.801 -4.068 -1.200 -1.203 -4.144 -0.568
C 0.017 -2.152 -1.565 -2.306 -3.375 0.690
C 0.383 -0.897 -1.255 6.755 -0.099 -4.781
H -0.352 1.368 2.301 -5.847 2.514 1.537
H 0.498 -0.166 1.994 -0.981 0.230 0.088
H 2.256 1.578 2.677 -0.049 0.123 -0.544
H -0.657 2.147 -0.142 1.213 -0.558 -1.065
H 1.730 2.301 -1.226 0.344 0.317 -0.472
H -2.274 0.351 0.173 -1.245 2.050 1.065
H -3.001 -1.881 0.037 -0.899 -0.357 0.235
H 0.637 -2.989 -2.010 -0.528 1.580 0.473
H 1.458 -0.638 -1.812 -2.538 -0.293 1.927

Bond to hydrogen, length, relaxed length, force on H away from its neighbour:
C3–H14 0.956 1.095 6.506
C3–H15 1.100 1.095 -0.256
O4–H16 0.958 0.965 0.240
C5–H17 1.181 1.098 -1.607
O6–H18 0.970 0.967 0.209
C8–H19 1.022 1.082 2.517
C9–H20 1.054 1.081 0.968
C12–H21 1.133 1.080 -1.642
C13–H22 1.238 1.081 -3.132

**CC/C=C/C(=O)Cc1ccc([N+](=O)[O-])cc1**

Energy above the relaxed shape: 0.558 eV

29
positions, forces
C -0.581 0.089 3.311 1.491 -0.904 2.849
C -0.481 -1.399 3.010 1.311 -0.966 0.486
C -0.228 -1.609 1.538 0.139 -0.600 1.174
C 0.886 -2.184 1.043 -2.125 0.980 -0.712
C 1.063 -2.328 -0.424 -1.534 0.513 1.967
O 2.087 -2.803 -0.776 2.674 -1.211 -1.737
C 0.003 -1.889 -1.403 -1.200 0.107 -0.101
C 0.013 -0.378 -1.555 -0.823 0.286 0.324
C -1.195 0.368 -1.429 2.819 0.646 -0.505
C -1.151 1.761 -1.537 -1.856 -1.383 0.236
C 0.020 2.392 -1.784 0.405 0.554 0.042
N 0.026 3.849 -1.895 -0.290 -0.369 -0.521
O -1.025 4.444 -1.781 -0.703 0.134 0.335
O 1.075 4.373 -2.175 1.189 0.549 -0.075
C 1.186 1.700 -1.938 2.427 -0.648 0.164
C 1.213 0.297 -1.778 -0.961 1.067 -0.490
H -1.361 0.542 2.812 -1.656 0.978 -1.203
H 0.347 0.607 3.119 0.216 0.088 -0.382
H -0.748 0.231 4.413 -0.038 -0.118 -0.934
H 0.397 -1.893 3.564 -1.253 0.860 -0.550
H -1.396 -1.910 3.372 0.394 0.196 -0.458
H -1.042 -1.262 0.925 0.067 0.088 -0.521
H 1.662 -2.561 1.669 0.461 -0.124 0.237
H -1.030 -2.206 -1.062 1.234 0.185 -0.488
H 0.256 -2.359 -2.365 -0.216 0.074 0.349
H -2.093 -0.136 -1.284 -1.433 -0.682 0.289
H -2.072 2.311 -1.463 -0.040 0.259 0.067
H 2.144 2.246 -2.108 -1.060 -0.491 0.065
H 2.118 -0.258 -1.921 0.363 -0.070 0.094

Bond to hydrogen, length, relaxed length, force on H away from its neighbour:
C1–H17 1.031 1.089 2.265
C1–H18 1.080 1.089 0.296
C1–H19 1.124 1.088 -0.925
C2–H20 1.150 1.090 -1.591
C2–H21 1.109 1.093 -0.565
C3–H22 1.076 1.085 0.274
C4–H23 1.066 1.084 0.519
C7–H24 1.133 1.089 -1.324
C7–H25 1.100 1.090 -0.386
C9–H26 1.040 1.082 1.608
C10–H27 1.075 1.078 0.171
C15–H28 1.116 1.079 -1.160
C16–H29 1.071 1.081 0.330

**O=C(O)C/C=C(\Cl)C1CC1**

Energy above the relaxed shape: 1.388 eV

19
positions, forces
O -1.206 2.708 -0.961 -1.450 0.436 0.243
C -2.103 2.149 -0.361 2.519 -2.011 0.241
O -3.238 2.680 0.086 0.049 -3.262 0.873
C -1.937 0.679 0.099 4.386 2.611 0.026
C -0.542 0.070 -0.274 -2.115 -1.567 2.872
C -0.019 -1.037 0.371 -1.683 2.236 -2.237
Cl -0.975 -1.957 1.502 0.357 0.280 -0.107
C 1.246 -1.606 -0.059 -1.942 -4.098 -1.246
C 2.421 -1.321 0.688 3.317 -0.584 7.532
C 2.351 -0.827 -0.590 0.706 2.764 -4.763
H -3.235 3.525 -0.227 -0.295 4.029 -1.261
H -2.694 0.163 -0.273 -3.340 -2.553 -1.604
H -2.017 0.695 1.148 -0.307 -0.087 1.376
H -0.019 0.585 -1.011 1.038 0.527 -1.055
H 1.196 -2.680 -0.490 -0.178 1.834 0.869
H 2.332 -0.592 1.557 -0.129 -0.874 -1.275
H 3.158 -2.091 1.002 -0.708 0.362 -0.616
H 2.973 -1.226 -1.375 -0.132 -0.391 -0.050
H 2.207 0.223 -0.758 -0.092 0.347 0.178

Bond to hydrogen, length, relaxed length, force on H away from its neighbour:
O3–H11 0.901 0.965 4.215
C4–H12 0.989 1.093 4.493
C4–H13 1.052 1.091 1.394
C5–H14 1.040 1.082 1.530
C8–H15 1.158 1.081 -2.016
C9–H16 1.138 1.080 -1.524
C9–H17 1.111 1.078 -0.895
C10–H18 1.078 1.078 0.105
C10–H19 1.073 1.078 0.324

**CC[C@@H]1COO1**

Energy above the relaxed shape: 1.958 eV

14
positions, forces
C -0.021 1.212 1.599 -3.322 -2.147 -2.010
C 0.335 -0.122 0.780 4.175 3.550 -0.553
C -0.386 -0.265 -0.567 -4.223 -1.381 7.600
C 0.088 -1.187 -1.492 -0.848 0.789 -3.707
O -0.287 -0.199 -2.584 0.949 0.676 1.529
O -0.400 0.835 -1.341 0.357 0.968 -2.803
H 0.015 2.059 0.896 -0.285 -0.315 0.460
H -1.060 1.033 2.032 0.836 0.694 -0.912
H 0.505 1.431 2.462 1.874 0.032 1.360
H 1.436 0.155 0.441 -1.598 -0.762 0.522
H 0.507 -0.987 1.410 -0.806 -0.353 -0.182
H -1.460 -0.602 -0.205 1.211 0.859 -1.021
H -0.398 -2.028 -1.761 -2.439 -2.678 -0.168
H 1.031 -1.526 -1.432 4.119 0.069 -0.115

Bond to hydrogen, length, relaxed length, force on H away from its neighbour:
C1–H7 1.101 1.089 -0.545
C1–H8 1.140 1.089 -1.218
C1–H9 1.034 1.089 2.095
C2–H10 1.185 1.091 -1.812
C2–H11 1.084 1.093 0.048
C3–H12 1.182 1.094 -1.657
C4–H13 1.008 1.085 3.455
C4–H14 1.004 1.091 3.839